# Reaction enthalpies from bond strengths (computed, isolated molecules, 298.15 K, bond dissociation enthalpies in kcal/mol, from a machine-learned potential, ±0.5 kcal/mol)

FC(F)C1C=CC=CC=C1 + ammonia (N) → NF + FCC1C=CC=CC=C1
Broken: F-C in FC(F)C1C=CC=CC=C1 121.6, N-H in ammonia (N) 107.2
Formed: F-N in NF 69.7, C-H in FCC1C=CC=CC=C1 100.4
ΔH = 228.8 - 170.1 = 58.7 kcal/mol